Reaction energies, calculated (isolated molecules, 298.15 K, machine-learned potential, ±2 kJ/mol):

{"reaction": "C=CC=NCF + hydrogen bromide, Br -> CC(Br)C=NCF", "type": "addition of hydrogen bromide to the C=C bond", "reaction_enthalpy_kj_per_mol": -63}
{"reaction": "C=CC=NCF + chlorine, ClCl -> C=CC=NC(F)Cl + hydrogen chloride, Cl", "type": "chlorination of a saturated carbon", "reaction_enthalpy_kj_per_mol": -121}